Computed isomers (isolated molecules, 298.15 K)

**C9H11ClFN5O3S (±0.013 eV)**

isomer: ΔH relative to the lowest isomer listed (eV)
- O=C(N[C@@H]1C[C@H](Cl)OS[C@H](F)C1)c1nncnc1NO: 0.010
- O=C(N[C@H]1C[C@H](Cl)OS[C@@H](F)C1)c1nncnc1NO: 0.065
- O=C(N[C@H]1C[C@@H](Cl)OS[C@H](F)C1)c1nncnc1NO: 0.000
- O=C(N[C@H]1C[C@H](Cl)OS[C@H](F)C1)c1nncnc1NO: 0.133

**C12H13F3O2 (±0.012 eV)**

- FC(F)(F)O[C@H]1CC[C@H](Oc2ccccc2)C1: 0.000
- FC(F)(F)O[C@H]1CC[C@@H](Oc2ccccc2)C1: 0.039

**C10H12N4O2S (±0.03 eV)**

- CN(c1ccc[nH]1)c1ccnnc1S(C)(=O)=O: 0.785
- N#C[C@H]1CCC[C@H](C(=O)c2ocnc2NN)S1: 0.000
- c1ccc(NCOCCOc2nnsn2)cc1: 0.272